Geometry and vibrations (computed, gas phase, Å, at the energy minimum)

**S=C(CBr)[C@@H]1CO1, C4H5BrOS**

12
C4H5BrOS
C -0.56 1.43 0.18
C 0.71 -0.78 0.32
H 1.67 -1.24 0.53
H -0.48 2.42 0.59
O -0.40 -1.35 1.01
H -1.36 0.86 0.65
Br -1.09 1.68 -1.69
C -0.30 -1.57 -0.39
S 2.16 1.50 0.24
H -0.05 -2.58 -0.68
C 0.75 0.70 0.23
H -1.05 -1.07 -0.99

Harmonic vibrations (cm^-1): 57, 75, 131, 247, 272, 344, 439, 546, 693, 744, 844, 868, 900, 993, 1096, 1110, 1163, 1176, 1229, 1246, 1270, 1294, 1422, 1480, 1529, 3116, 3122, 3175, 3199, 3225
Zero-point energy: 52.9 kcal/mol
Entropy at 298.15 K (vibrations below 60 cm^-1 counted as 60): 377.3 J/(mol K)
Rotational constants (GHz): 1.793, 1.046, 0.728

**CC/C=N\Cc1ccccc1, C10H13N**

24
C10H13N
H -0.64 -1.31 -3.06
H -1.67 2.42 -0.28
N -2.17 0.49 -0.83
C -1.83 -0.56 -1.47
C 0.13 -2.06 -1.19
H -0.54 -2.92 -1.12
C 2.13 0.89 1.24
C -1.15 1.52 -0.60
C -0.16 1.11 0.46
C 1.68 0.31 2.42
H 0.18 -0.10 -2.08
H 0.34 -1.71 -0.18
H -0.04 -0.30 3.55
H -0.61 1.77 -1.52
H 2.39 0.00 3.18
H 1.06 -2.41 -1.64
H 1.57 1.72 -0.66
C -0.49 -0.95 -2.03
H 3.19 1.02 1.07
C 1.21 1.28 0.26
H -2.62 -1.30 -1.60
H -1.66 0.40 1.81
C 0.31 0.15 2.63
C -0.60 0.54 1.66

Harmonic vibrations (cm^-1): 36, 45, 94, 125, 199, 224, 274, 347, 351, 408, 478, 489, 581, 628, 647, 711, 751, 790, 822, 862, 885, 920, 931, 989, 990, 1005, 1008, 1019, 1036, 1050, 1102, 1104, 1170, 1173, 1198, 1222, 1247, 1287, 1325, 1335, 1349, 1369, 1410, 1419, 1486, 1491, 1507, 1511, 1520, 1533, 1632, 1653, 1710, 3030, 3040, 3046, 3078, 3080, 3107, 3124, 3127, 3166, 3180, 3189, 3197, 3207
Zero-point energy: 130.1 kcal/mol
Entropy at 298.15 K (vibrations below 60 cm^-1 counted as 60): 421.7 J/(mol K)
Rotational constants (GHz): 1.788, 0.811, 0.724

**CSCOCc1ccnc(C(F)(F)B(O)O)n1, C8H11BF2N2O3S**

28
C8H11BF2N2O3S
C -0.01 -0.28 -0.62
O -0.34 1.90 -1.49
H -2.37 -2.44 -1.64
H 0.48 1.53 0.38
N -0.77 -2.91 -0.44
H -2.39 3.12 -0.00
C 0.48 1.13 -0.64
H -1.73 -0.01 -1.88
C -2.04 4.15 -0.06
H 1.50 -4.52 3.18
F 0.61 -4.54 1.09
B 1.72 -2.78 2.39
H 1.52 1.14 -1.00
C 0.30 -2.40 0.15
H -0.51 3.68 -2.38
S -0.24 4.20 -0.06
N 0.72 -1.13 0.11
C 0.05 3.25 -1.56
O 1.80 -3.65 3.42
H 1.12 3.33 -1.77
C -1.15 -0.70 -1.29
H -2.43 4.63 -0.95
H -2.37 4.69 0.82
H 1.90 -1.00 1.74
F 2.33 -3.54 0.17
C 1.21 -3.32 0.95
O 2.08 -1.50 2.55
C -1.49 -2.04 -1.16

Harmonic vibrations (cm^-1): 16, 23, 32, 58, 66, 88, 107, 139, 154, 176, 194, 196, 214, 244, 296, 299, 334, 351, 414, 441, 458, 488, 558, 589, 600, 618, 648, 694, 710, 734, 755, 759, 825, 863, 875, 916, 980, 992, 1012, 1016, 1021, 1043, 1050, 1056, 1066, 1117, 1135, 1144, 1192, 1220, 1258, 1296, 1300, 1336, 1340, 1364, 1385, 1403, 1442, 1472, 1479, 1492, 1494, 1506, 1517, 1612, 1634, 3003, 3031, 3047, 3050, 3123, 3141, 3155, 3184, 3241, 3694, 3869
Zero-point energy: 128.4 kcal/mol
Entropy at 298.15 K (vibrations below 60 cm^-1 counted as 60): 567.3 J/(mol K)
Rotational constants (GHz): 0.814, 0.180, 0.161